Geometry of C1C[C@H]2CCO[C@H]2CCN1, C8H15NO, computed (gas phase, Å, at the energy minimum):

Rotational constants (GHz): 2.506, 1.062, 0.806

25
C1C[C@H]2CCO[C@H]2CCN1 C8H15NO
O -1.01 0.50 2.00
H -2.49 -0.50 -2.12
H -2.69 0.11 0.12
H 2.25 0.19 2.18
H -1.00 -1.32 1.05
H 0.20 -0.57 3.29
C 0.78 -0.19 0.58
C 0.16 0.41 2.80
H -1.40 -1.64 -1.34
H 0.10 1.19 3.56
C 1.30 0.57 1.81
H 1.52 -0.03 -2.80
H 0.85 1.47 -0.81
H 1.18 -1.21 0.60
C -1.68 0.21 -0.26
H -0.62 -0.43 -3.36
C -1.55 -0.58 -1.57
H -1.50 1.26 -0.46
N -0.50 -0.05 -2.43
H 2.32 0.53 -0.69
C 0.86 -0.33 -1.99
H 1.02 -1.40 -1.80
H 1.42 1.63 1.57
C -0.75 -0.28 0.83
C 1.23 0.45 -0.73